Calculated bonds broken and formed (isolated molecules, 298.15 K, bond dissociation enthalpies in kJ/mol, machine-learned potential, ±1.9 kJ/mol)

C#CCC(C)(C)N + water (O) → C#CCC(C)(C)O + ammonia (N): ΔH 4 kJ/mol
  broken: C-N in C#CCC(C)(C)N 367, O-H in water (O) 496
  formed: C-O in C#CCC(C)(C)O 410, N-H in ammonia (N) 449